**Conformers (calculated, isolated molecules, atoms numbered as in the SMILES, hydrogens last, ±0.4 kJ/mol)**

**C=CC(=C)CO/C=C/[Si](C)(C)C**

| conformer | shape | ΔE (kJ/mol) |
| --- | --- | --- |
| 1 | C1-C2-C3-C4 180°; C2-C3-C5-O6 -180°; C3-C5-O6-C7 -180°; C5-O6-C7-C8 0°; C7-C8-Si9-C10 -1° | 0.0 |
| 2 | C1-C2-C3-C4 -180°; C2-C3-C5-O6 177°; C3-C5-O6-C7 -83°; C5-O6-C7-C8 6°; C7-C8-Si9-C10 0° | 1.6 |
| 3 | C1-C2-C3-C4 -179°; C2-C3-C5-O6 67°; C3-C5-O6-C7 -176°; C5-O6-C7-C8 -1°; C7-C8-Si9-C10 1° | 1.6 |
| 4 | C1-C2-C3-C4 176°; C2-C3-C5-O6 -54°; C3-C5-O6-C7 -74°; C5-O6-C7-C8 -2°; C7-C8-Si9-C10 0° | 4.4 |
| 5 | C1-C2-C3-C4 178°; C2-C3-C5-O6 -178°; C3-C5-O6-C7 78°; C5-O6-C7-C8 -178°; C7-C8-Si9-C10 -123° | 6.1 |

**C=CC(=C)CO/C=C/c1ccc(Cl)cc1**

| conformer | shape | ΔE (kJ/mol) |
| --- | --- | --- |
| 1 | C1-C2-C3-C4 180°; C2-C3-C5-O6 -180°; C3-C5-O6-C7 -178°; C5-O6-C7-C8 -2°; C7-C8-C9-C10 156° | 0.0 |
| 2 | C1-C2-C3-C4 179°; C2-C3-C5-O6 -68°; C3-C5-O6-C7 179°; C5-O6-C7-C8 0°; C7-C8-C9-C10 -22° | 1.3 |
| 3 | C1-C2-C3-C4 -179°; C2-C3-C5-O6 176°; C3-C5-O6-C7 -82°; C5-O6-C7-C8 6°; C7-C8-C9-C10 -10° | 1.8 |
| 4 | C1-C2-C3-C4 176°; C2-C3-C5-O6 -54°; C3-C5-O6-C7 -75°; C5-O6-C7-C8 2°; C7-C8-C9-C10 -154° | 3.5 |
| 5 | C1-C2-C3-C4 -180°; C2-C3-C5-O6 -63°; C3-C5-O6-C7 -67°; C5-O6-C7-C8 157°; C7-C8-C9-C10 -22° | 4.9 |

**C=CC(=C)CO/C=C\c1ccc(Cl)cc1**

| conformer | shape | ΔE (kJ/mol) |
| --- | --- | --- |
| 1 | C1-C2-C3-C4 179°; C2-C3-C5-O6 -178°; C3-C5-O6-C7 82°; C5-O6-C7-C8 -163°; C7-C8-C9-C10 -2° | 0.0 |
| 2 | C1-C2-C3-C4 180°; C2-C3-C5-O6 -61°; C3-C5-O6-C7 -68°; C5-O6-C7-C8 171°; C7-C8-C9-C10 -176° | 0.9 |
| 3 | C1-C2-C3-C4 179°; C2-C3-C5-O6 -61°; C3-C5-O6-C7 -67°; C5-O6-C7-C8 165°; C7-C8-C9-C10 7° | 1.0 |
| 4 | C1-C2-C3-C4 179°; C2-C3-C5-O6 -64°; C3-C5-O6-C7 -180°; C5-O6-C7-C8 -167°; C7-C8-C9-C10 0° | 2.5 |
| 5 | C1-C2-C3-C4 -179°; C2-C3-C5-O6 -65°; C3-C5-O6-C7 177°; C5-O6-C7-C8 -174°; C7-C8-C9-C10 -179° | 2.7 |